# Enthalpies of isomers, computed (gas phase, 298.15 K, machine-learned potential, ±0.9 kJ/mol)

## C8H13NO5

| isomer | relative enthalpy (kJ/mol) |
| --- | --- |
| CO/C(CCC(=O)O)=N/CCC(=O)O | 0.0 |
| CO/C(CCC(=O)O)=N\CCC(=O)O | 9.1 |

## C8H16N4O4

| isomer | relative enthalpy (kJ/mol) |
| --- | --- |
| CO[C@@H]1CC[C@H](NC(=O)C[N+](=O)[O-])NCN1 | 0.0 |
| CO[C@@H]1CC[C@@H](NC(=O)C[N+](=O)[O-])NCN1 | 0.7 |

## C8H14O2S

| isomer | relative enthalpy (kJ/mol) |
| --- | --- |
| COC(=O)[C@@H]1CCC[C@H](S)C1 | 0.0 |
| COC(=O)[C@@H]1CCC[C@@H](S)C1 | 3.5 |

## C7H16N2

| isomer | relative enthalpy (kJ/mol) |
| --- | --- |
| CC(C)(C)C/C=N/CN | 0.0 |
| CC(C)(C)C/C=N\CN | 13.6 |